Conformers of O=C(O)c1ccc2cccc(C(F)(F)F)c2c1, calculated (gas phase, atoms numbered as in the SMILES, hydrogens last, machine-learned potential, ±0.1 kcal/mol)

| conformer | shape | ΔE (kcal/mol) |
| --- | --- | --- |
| 1 | O1-C2-O3-H18 0°; O1-C2-C4-C5 0°; C10-C11-C12-F13 121° | 0.00 |
| 2 | O1-C2-O3-H18 0°; O1-C2-C4-C5 -179°; C10-C11-C12-F13 -120° | 0.48 |
| 3 | O1-C2-O3-H18 -173°; O1-C2-C4-C5 20°; C10-C11-C12-F13 -121° | 5.77 |
| 4 | O1-C2-O3-H18 172°; O1-C2-C4-C5 157°; C10-C11-C12-F13 121° | 6.99 |